Molecules in contact (calculated, isolated molecules, best geometry found, against the relaxed molecules far apart, from a machine-learned potential, ±0.004 eV)

| pair | interaction energy (eV) | closest contact |
| --- | --- | --- |
| CN1CCCO1 with fluoromethane (CF) | -0.142 | H···F 2.48 Å |
| NCC[SiH3] with methylamine (CN) | -0.221 | H···N 2.25 Å |
| C#CCCCN with OC=O | -0.556 | N···H 1.72 Å |
| acetic acid (CC(=O)O) with 2-hydroxypyridine (Oc1ccccn1) | -0.732 | H···N 1.69 Å |